Bond dissociation enthalpies (computed, gas phase, 298.15 K, ±0.6 kcal/mol)

COc1ccc2cccc(C3CC3)c2c1

bond: radicals formed, bond dissociation enthalpy (kcal/mol)
C-H: COc1[c]cc2cccc(C3CC3)c2c1 + hydrogen atom ([H]), 114.0
C-H: COc1ccc2[c]ccc(C3CC3)c2c1 + hydrogen atom ([H]), 113.1
C-H: COc1c[c]c2cccc(C3CC3)c2c1 + hydrogen atom ([H]), 113.0
C-H: COc1[c]c2c(C3CC3)cccc2cc1 + hydrogen atom ([H]), 112.9
C-H: COc1ccc2c[c]cc(C3CC3)c2c1 + hydrogen atom ([H]), 112.8
C-C: COc1ccc2ccc[c]c2c1 + [CH]1CC1, 112.5
C-H: COc1ccc2cc[c]c(C3CC3)c2c1 + hydrogen atom ([H]), 112.5
C-H: COc1ccc2cccc(C3[CH]C3)c2c1 + hydrogen atom ([H]), 108.6
C-O: methoxy radical (C[O]) + [c]1ccc2cccc(C3CC3)c2c1, 102.7
C-H: [CH2]Oc1ccc2cccc(C3CC3)c2c1 + hydrogen atom ([H]), 97.8
C-H: COc1ccc2cccc([C]3CC3)c2c1 + hydrogen atom ([H]), 95.5
C-O: methyl radical ([CH3]) + [O]c1ccc2cccc(C3CC3)c2c1, 63.0

COc1ccc2cccc(F)c2c1

C-F: COc1ccc2ccc[c]c2c1 + fluorine atom ([F]), 126.9
C-H: COc1ccc2cc[c]c(F)c2c1 + hydrogen atom ([H]), 115.3
C-H: COc1[c]c2c(F)cccc2cc1 + hydrogen atom ([H]), 114.5
C-H: COc1[c]cc2cccc(F)c2c1 + hydrogen atom ([H]), 114.3
C-H: COc1ccc2[c]ccc(F)c2c1 + hydrogen atom ([H]), 113.9
C-H: COc1c[c]c2cccc(F)c2c1 + hydrogen atom ([H]), 113.4
C-H: COc1ccc2c[c]cc(F)c2c1 + hydrogen atom ([H]), 113.3
C-O: methoxy radical (C[O]) + Fc1cccc2cc[c]cc12, 103.2
C-H: [CH2]Oc1ccc2cccc(F)c2c1 + hydrogen atom ([H]), 98.2
C-O: methyl radical ([CH3]) + [O]c1ccc2cccc(F)c2c1, 64.2

COc1ccc2cccc(N)c2c1

C-H: COc1ccc2[c]ccc(N)c2c1 + hydrogen atom ([H]), 113.8
C-H: COc1[c]cc2cccc(N)c2c1 + hydrogen atom ([H]), 113.8
C-H: COc1ccc2cc[c]c(N)c2c1 + hydrogen atom ([H]), 113.2
C-H: COc1c[c]c2cccc(N)c2c1 + hydrogen atom ([H]), 113.1
C-H: COc1ccc2c[c]cc(N)c2c1 + hydrogen atom ([H]), 112.8
C-H: COc1[c]c2c(N)cccc2cc1 + hydrogen atom ([H]), 111.9
C-N: COc1ccc2ccc[c]c2c1 + amino radical ([NH2]), 103.7
C-O: methoxy radical (C[O]) + Nc1cccc2cc[c]cc12, 102.5
C-H: [CH2]Oc1ccc2cccc(N)c2c1 + hydrogen atom ([H]), 97.7
N-H: COc1ccc2cccc([NH])c2c1 + hydrogen atom ([H]), 85.7
C-O: methyl radical ([CH3]) + Nc1cccc2ccc([O])cc12, 60.8